**Conformers of NNCN1[C@H](NN)CC[C@H](F)[C@H]1/N=C/N1CCCS1, computed (isolated molecules, atoms numbered as in the SMILES, hydrogens last, ±0.004 eV)**

conformer	shape	energy above the lowest (eV)
1	H20-N1-N2-C3 158°; N1-N2-C3-N4 171°; N2-C3-N4-C5 119°; N4-C5-N6-N7 68°; C5-N6-N7-H27 -81°; C3 on N4 axial; N6 on C5 axial; F11 on C10 equatorial; N13 on C12 equatorial	0.000
2	H20-N1-N2-C3 -82°; N1-N2-C3-N4 74°; N2-C3-N4-C5 -157°; N4-C5-N6-N7 49°; C5-N6-N7-H27 -19°; C3 on N4 axial; N6 on C5 equatorial; F11 on C10 axial; N13 on C12 axial; hydrogen bond N7-H···N4 2.29 Å	0.041
3	H20-N1-N2-C3 -91°; N1-N2-C3-N4 -48°; N2-C3-N4-C5 -88°; N4-C5-N6-N7 169°; C5-N6-N7-H27 -85°; C3 on N4 axial; N6 on C5 equatorial; F11 on C10 axial; N13 on C12 axial; hydrogen bond N1-H···N4 2.28 Å	0.081
4	H20-N1-N2-C3 109°; N1-N2-C3-N4 -87°; N2-C3-N4-C5 -69°; N4-C5-N6-N7 47°; C5-N6-N7-H27 85°	0.129
5	H20-N1-N2-C3 -81°; N1-N2-C3-N4 76°; N2-C3-N4-C5 76°; N4-C5-N6-N7 -54°; C5-N6-N7-H27 80°	0.142